Reaction enthalpies from bond strengths, calculated (isolated molecules, 298.15 K, bond dissociation enthalpies in kJ/mol, ±2 kJ/mol):

COc1nc(C=O)cs1 + hydrogen peroxide, OO -> O=Cc1csc(O)n1 + methyl hydroperoxide, COO: ΔH -10 kJ/mol
  broken: C-O in COc1nc(C=O)cs1 440, O-O in hydrogen peroxide, OO 210
  formed: C-O in O=Cc1csc(O)n1 476, O-O in methyl hydroperoxide, COO 184

N,N-dimethylformamide, CN(C)C=O + ammonia, N -> methylamine, CN + CNC=O: ΔH 30 kJ/mol
  broken: C-N in N,N-dimethylformamide, CN(C)C=O 387, N-H in ammonia, N 449
  formed: C-N in methylamine, CN 352, N-H in CNC=O 454

COC(=O)CCN + chloromethane, CCl -> CCCC(=O)OC + NCl: ΔH 82 kJ/mol
  broken: C-N in COC(=O)CCN 364, C-Cl in chloromethane, CCl 350
  formed: C-C in CCCC(=O)OC 376, N-Cl in NCl 256

Nc1ccncc1S + chloromethane, CCl -> CSc1cnccc1N + hydrogen chloride, Cl: ΔH -27 kJ/mol
  broken: S-H in Nc1ccncc1S 321, C-Cl in chloromethane, CCl 350
  formed: S-C in CSc1cnccc1N 267, H-Cl in hydrogen chloride, Cl 431